Calculated bond lengths and angles of C=C[C@@H](NC(C)=O)OC/C=C/NC(C)=O (gas phase, atoms numbered as in the SMILES, hydrogens last)

bond: length (Å)
C1=C2: 1.330
C2-C3: 1.502
C3-N4: 1.441
N4-C5: 1.359
C5-C6: 1.507
C5=O7: 1.221
C3-O8: 1.412
O8-C9: 1.430
C9-C10: 1.492
C10=C11: 1.335
C11-N12: 1.388
N12-C13: 1.378
C13-C14: 1.504
C13=O15: 1.216

angle: value (degrees)
C1-C2-C3: 125.0
C2-C3-N4: 112.0
C2-C3-O8: 106.1
N4-C3-O8: 112.5
C3-N4-C5: 123.7
N4-C5-C6: 115.4
N4-C5-O7: 122.9
C6-C5-O7: 121.7
C3-O8-C9: 115.1
O8-C9-C10: 114.0
C9-C10-C11: 121.6
C10-C11-N12: 124.4
C11-N12-C13: 127.1
N12-C13-C14: 117.1